# Isomers (computed, isolated molecules, 298.15 K)

## C8H10N2O (±0.5 kcal/mol)

isomer: relative enthalpy (kcal/mol)
c1nncc2c1CCOCC2: 5.7
C=C/C=C(\C#N)C(=O)N(C)C: 0.0
C#C[C@@H]1CN[C@@]1(C#N)OCC: 50.6

## C7H8BN7O4S (±0.9 kcal/mol)

O=C(Cn1nnnc1/C(=N/O)B(O)O)Nc1nccs1: 0.0
ON/C(=C\B(O)O)c1cnnc(OCc2nnns2)n1: 51.3

## C8H11BN2O2 (±0.6 kcal/mol)

Nc1ccc(C/N=C/B(O)O)cc1: 16.2
Nc1ccc([C@@H]2C[N@@]2B(O)O)cc1: 11.6
Cc1ncc2c(n1)C[C@@H](B(O)O)C2: 4.2
N=C(Cc1ccc(N)cc1)B(O)O: 7.5
N=C(CB(O)O)c1ccc(N)cc1: 0.0
OB(O)c1nccc2c1CNCC2: 5.7
Nc1ccc(N2C[C@@H]2B(O)O)cc1: 28.7
OB(O)c1nccc(C2CCC2)n1: 21.2

## C7H7Cl (±0.18 kcal/mol)

CC#C/C=C\C=C\Cl: 0.4
CC#C/C=C/C=C/Cl: 0.7
CC#C/C=C\C=C/Cl: 0.0
CC#C/C=C/C=C\Cl: 0.4